## Geometry (computed, isolated molecules, Å, at the energy minimum)

17
C6H8N2O
H 1.2274 -1.2189 -1.4365
H -0.7359 3.1996 -1.3427
C 0.0592 0.2242 -0.3338
C -0.6121 2.2886 -0.7916
H 0.5649 1.1369 -2.1566
H 0.1138 -3.2200 -0.4371
C 0.7103 -1.0808 -0.4976
O -1.7771 2.5917 1.3188
H -0.8716 -2.1096 0.6362
N 0.0963 1.1950 -1.2722
H 2.2238 -2.2924 0.5871
H -1.8943 2.0251 2.0860
C 1.3043 -1.7440 0.7198
H 1.2050 -1.1973 1.6447
N -0.6292 0.6135 0.7245
C 0.0535 -2.2935 0.1124
C -1.0384 1.8819 0.4385

Structure: Oc1c[nH]c(C2CC2)n1

31
C13H15ClOS
H 5.2585 3.5816 0.0233
C -3.1259 -1.6773 1.3339
H 0.1303 1.0860 -1.7186
H -2.4651 -0.8171 1.3819
C 2.7399 2.7958 -0.4135
Cl -4.7947 -1.0600 1.5140
H 4.1851 4.3837 1.1978
C 0.6445 -0.8861 0.1477
H -5.2044 -4.9004 -0.9390
C 2.4508 0.6904 0.7070
H -4.8683 -3.2729 -1.7484
O 3.3404 3.9887 -0.6559
H 1.3466 3.2081 -1.9804
H 4.8035 5.2838 -0.2043
C -0.5273 -1.2449 -0.3965
C -2.9631 -2.4215 0.0199
H 2.7741 -0.0116 1.4648
C 4.4603 4.3158 0.1440
H -3.2592 -1.7772 -0.8096
H -3.5469 -4.4027 0.7781
H -2.9278 -2.3344 2.1765
C 0.9627 1.3035 -1.0638
C 1.3482 0.3753 -0.0833
C -3.7471 -3.6934 -0.0184
S -1.2001 -2.8481 -0.1964
C 1.6407 2.4941 -1.2245
H 3.9964 2.0903 1.1919
C 3.1492 1.8872 0.5558
C -4.6530 -3.9721 -0.9517
H 1.1270 -1.5813 0.8267
H -1.0756 -0.5836 -1.0587

Structure: C=C[C@@H](CCl)S/C=C/c1ccc(OC)cc1

49
C18H28N2S
H 0.1716 2.2675 2.6937
H -1.4167 -3.1534 -0.9044
C -1.7415 4.1270 3.4004
H 1.6522 4.2254 2.3895
C -1.6780 4.2566 1.8838
H -0.0930 4.0499 0.4186
C -0.9030 1.4072 1.1926
H 3.8911 -2.0301 -3.2417
C 0.9391 -3.2177 -4.3987
C 0.2410 0.4285 -0.9056
H 2.5934 -2.2215 -5.3423
H -1.7958 0.9885 -0.7273
H -0.9885 -3.6785 0.7168
C -0.8402 1.3398 -0.3350
H -0.5565 -4.1766 -3.1992
C -1.0943 -1.1849 1.2546
H 0.5321 0.0233 1.9582
C 0.4204 -3.7094 -3.2076
C 0.5365 -4.0792 -0.7195
H -2.4955 4.7723 3.8427
C 2.1897 -2.6061 -4.4166
C -0.5575 0.0944 1.8945
C 2.3931 -2.9952 -2.0466
N -0.2380 -0.9457 -1.0442
H -0.7001 2.3535 -0.7136
S -0.0902 4.6180 4.0145
H -1.9383 1.6589 1.4636
H 1.1553 0.5032 -0.2997
H -1.1798 -1.9421 2.0363
H 0.7062 5.6760 1.9879
H 1.3217 -4.1431 0.0366
H 0.8319 -1.7884 0.5845
H 0.3023 -1.4033 -1.7655
H 2.9619 -2.9047 -1.1296
C -0.5983 -3.1965 -0.1817
H -1.8102 5.3011 1.5958
H -2.0976 -1.0351 0.8457
C -0.2713 3.8129 1.4692
H -0.9189 0.1664 2.9237
C 2.9172 -2.4991 -3.2373
H 0.4963 0.7703 -1.9085
H -1.9409 3.0992 3.7015
C 1.1369 -3.5998 -2.0135
H 0.1488 -5.0903 -0.8596
C 0.6522 4.6499 2.3448
N 0.0391 2.4057 1.6972
H -2.4632 3.6766 1.3999
C -0.1909 -1.7618 0.1632
H 0.3682 -3.3097 -5.3121

Structure: c1ccc(CC[C@@H]2CC[C@@H](N[C@H]3CCSC3)CCN2)cc1

20
C5H9F3O2S
C 1.4489 -2.1703 2.7310
F 0.2482 3.2934 -2.7511
H 0.4575 1.7708 -0.6878
C -0.5278 1.7748 -1.1542
H -1.0032 -1.6188 1.4195
F -1.5425 2.1967 -3.2440
H 0.7834 -3.0289 2.6683
H -1.1830 0.1423 1.5957
S 0.5087 -0.6585 3.0033
H -1.1319 2.5589 -0.7033
H 0.4114 -0.5982 -1.6129
F 0.3635 1.1998 -3.2690
H 2.0432 -2.0856 1.8260
O 0.3741 -0.4974 0.3752
H 2.1084 -2.2927 3.5861
O -1.1973 0.5498 -0.9907
C -0.4624 -0.6718 1.5112
C -0.3691 2.1140 -2.6203
H -0.9937 -1.4241 -0.8592
C -0.3364 -0.5539 -0.8239

Structure: CSCOCOCC(F)(F)F